Distorted molecules: computed positions (pm) and forces (nN, ±0.014); atoms in the order of the SMILES, hydrogens last

**N#C/C=C\[C@@H]1C[C@H]1c1ccc([N+](=O)[O-])cc1**

Energy above the relaxed shape: 976 zJ

atom  x (pm)  y (pm)  z (pm)  Fx (nN)  Fy (nN)  Fz (nN)
N1    -387.9  219.7   -89.8   -0.888   -0.925   -2.187
C2    -318.4  250.2   -3.6    -1.510   0.183    0.137
C3    -258.4  297.7   110.5   4.185    7.034    4.689
C4    -149.9  239.8   171.1   -12.790  -9.145   -16.467
C5    -132.7  101.5   131.8   6.220    -1.128   2.029
C6    -64.9   5.0     228.8   -0.903   -1.263   -1.364
C7    24.9    51.4    122.2   -3.950   9.528    6.107
C8    57.5    -25.7   17.2    9.027    -8.947   -7.933
C9    154.6   -130.7  53.7    -4.487   2.348    -13.544
C10   212.0   -214.7  -51.6   1.515    -4.073   0.625
C11   179.3   -208.6  -183.2  -8.086   10.802   -3.837
N12   229.4   -282.0  -301.8  -11.104  12.099   -0.976
O13   288.0   -369.3  -267.7  11.457   -15.426  2.504
O14   187.2   -253.0  -414.5  1.142    0.048    0.767
C15   69.4    -88.4   -228.9  7.837    -4.157   13.519
C16   38.4    3.5     -129.0  0.360    -6.014   3.826
H17   -275.3  411.0   144.4   -0.258   -4.166   -1.757
H18   -111.3  277.5   242.1   8.624    7.815    14.752
H19   -188.2  59.4    52.3    -1.122   -0.299   -0.633
H20   -44.3   41.7    326.4   -0.194   -0.047   1.097
H21   -94.5   -100.3  216.1   0.068    0.940    0.801
H22   96.0    136.5   148.4   -1.551   -1.916   -0.461
H23   186.7   -157.1  141.2   1.975    -1.336   8.632
H24   278.4   -310.0  -31.2   -1.645   3.624    0.345
H25   55.8    -71.0   -322.5  -1.758   1.145    -9.229
H26   -37.6   71.5    -140.7  -2.161   3.277    -1.444

Bond to hydrogen, length, relaxed length, force on H away from its neighbour:
C3–H17 119.5 107.9 -4.413
C4–H18 89.2 108.4 18.782
C5–H19 105.7 108.1 1.184
C6–H20 106.3 107.9 0.954
C6–H21 110.1 108.0 -1.010
C7–H22 113.9 108.4 -2.505
C9–H23 96.9 108.1 8.816
C10–H24 117.9 107.8 -3.795
C15–H25 96.2 107.8 9.438
C16–H26 102.6 108.1 3.935

**C=C[C@@H]1C=C(C(=C)C)C1**

Energy above the relaxed shape: 92 zJ

atom  x (pm)  y (pm)  z (pm)  Fx (nN)  Fy (nN)  Fz (nN)
C1    -14.6   286.2   -258.0  -0.046   -0.028   0.035
C2    24.4    188.4   -176.4  0.065    -0.349   -0.093
C3    -68.1   98.5    -101.9  -1.290   -1.146   -0.266
C4    -41.1   83.1    46.8    0.182    -0.652   -0.828
C5    -11.9   -48.2   38.8    -1.307   -0.855   -1.225
C6    26.9    -148.9  136.0   0.004    0.024    0.042
C7    51.5    -274.7  96.7    -0.007   -0.063   0.100
C8    37.6    -104.7  278.9   0.037    -0.016   0.021
C9    -45.0   -62.3   -114.6  12.058   8.553    4.506
H10   56.9    348.8   -309.4  0.018    0.006    0.014
H11   -119.6  306.1   -275.1  0.007    -0.008   -0.002
H12   130.4   170.7   -160.5  0.018    0.015    -0.003
H13   -171.8  121.8   -126.8  -0.026   0.351    0.084
H14   -43.7   154.4   128.1   0.215    0.015    -0.069
H15   80.5    -351.1  167.7   -0.020   0.044    -0.035
H16   42.8    -303.3  -7.1    0.002    0.009    -0.037
H17   111.8   -25.4   289.1   0.008    0.012    0.010
H18   66.1    -187.4  343.4   0.013    0.007    0.009
H19   -57.6   -64.5   313.7   0.006    -0.005   -0.002
H20   -118.5  -117.0  -142.7  -7.626   -5.597   -2.875
H21   52.7    -78.1   -171.1  -2.308   -0.317   0.616

Bond to hydrogen, length, relaxed length, force on H away from its neighbour:
C1–H10 108.0 108.0 0.009
C1–H11 108.2 108.2 -0.008
C2–H12 108.6 108.6 0.015
C3–H13 109.2 109.2 0.080
C4–H14 108.2 108.2 -0.047
C7–H15 108.3 108.3 -0.059
C7–H16 108.0 108.0 0.033
C8–H17 109.1 109.1 0.015
C8–H18 108.7 108.7 0.003
C8–H19 109.0 109.0 -0.008
C9–H20 95.8 108.9 9.887
C9–H21 114.0 109.0 -2.240

**COC[C@@H]1C(=O)N[C@H]1C#N**

Energy above the relaxed shape: 961 zJ

atom  x (pm)  y (pm)  z (pm)  Fx (nN)  Fy (nN)  Fz (nN)
C1    263.2   100.9   11.8    -12.111  -7.042   19.261
O2    142.9   38.1    -19.6   -5.450   -0.220   2.752
C3    21.6    81.0    75.7    8.570    -0.813   -0.158
C4    -93.2   -8.6    55.5    1.780    4.706    -2.984
C5    -77.2   -146.2  80.4    -5.106   0.766    -14.554
O6    -54.0   -221.5  157.7   4.165    -9.263   12.953
N7    -116.6  -181.1  -61.5   -2.115   12.543   12.335
C8    -122.8  -43.4   -97.9   -1.125   -0.990   4.162
C9    -249.5  -3.7    -146.6  -10.712  3.223    -6.427
N10   -355.1  23.6    -202.4  8.495    -2.077   4.835
H11   288.4   76.9    139.6   -0.679   1.581    -5.682
H12   324.1   58.7    -36.3   14.599   -9.373   -10.830
H13   254.1   190.0   -5.2    -0.644   15.929   -2.183
H14   69.3    72.2    195.3   -2.510   1.179    -5.628
H15   -13.3   177.0   33.3    1.290    0.116    1.625
H16   -148.9  57.9    113.9   -4.518   -0.190   1.378
H17   -99.4   -257.2  -101.1  2.991    -12.227  -7.872
H18   -42.5   -16.9   -154.6  3.078    2.153    -2.983

Bond to hydrogen, length, relaxed length, force on H away from its neighbour:
C1–H11 132.5 109.3 -5.898
C1–H12 88.3 108.5 20.439
C1–H13 91.2 109.4 16.040
C3–H14 129.1 109.6 -6.223
C3–H15 110.6 109.6 -0.929
C4–H16 104.6 108.8 3.055
N7–H17 87.5 100.8 14.786
C8–H18 101.8 108.7 4.649

**CS(=O)(=O)[C@@H](C#N)CC#N**

Energy above the relaxed shape: 1694 zJ

atom  x (pm)  y (pm)  z (pm)  Fx (nN)  Fy (nN)  Fz (nN)
C1    190.7   44.4    -24.6   -3.703   -9.417   -6.705
S2    39.7    82.6    -106.4  -5.564   -5.011   -9.232
O3    -10.6   215.6   -67.6   1.839    -3.043   -1.327
O4    37.8    21.0    -254.2  1.512    5.200    7.419
C5    -94.1   -42.0   -44.4   3.794    0.698    6.481
C6    -46.6   -195.6  -18.0   -23.526  72.705   6.269
N7    -16.8   -286.0  -31.0   21.941   -66.608  -8.340
C8    -141.5  32.8    88.1    -0.143   -12.549  4.698
C9    -45.1   9.4     213.9   -47.768  3.930    -53.421
N10   20.5    6.7     285.0   44.944   -2.388   48.953
H11   158.4   50.6    71.2    1.224    1.244    5.349
H12   257.4   88.7    -89.8   3.432    2.476    -0.121
H13   194.7   -80.7   -62.4   0.151    5.652    2.328
H14   -182.4  -34.5   -103.5  0.094    -0.459   -2.030
H15   -235.3  -37.6   107.8   2.582    2.719    0.570
H16   -176.3  127.3   82.9    -0.805   4.855    -0.890

Bond to hydrogen, length, relaxed length, force on H away from its neighbour:
C1–H11 101.3 108.6 4.745
C1–H12 103.3 108.8 3.356
C1–H13 130.7 108.6 -6.076
C5–H14 106.5 109.1 1.016
C8–H15 118.9 108.9 -3.552
C8–H16 100.8 108.8 4.874